## Computed conformers (gas phase, atoms numbered as in the SMILES, hydrogens last, from a machine-learned potential, ±0.004 eV)

### C[C@](N)(CC(=O)[C@H]1CN[C@H](B(O)O)C1)c1nnc(C#N)s1

conformer: shape | ΔE (eV)
1: C1-C2-N3-H25 -43°; C1-C2-C4-C5 -171°; C2-C4-C5-O6 -29°; C4-C5-C7-C8 175°; N9-C10-B11-O12 -26°; hydrogen bond N3-H···O6 2.15 Å; hydrogen bond O13-H···N17 2.09 Å | 0.000
2: C1-C2-N3-H25 -68°; C1-C2-C4-C5 66°; C2-C4-C5-O6 6°; C4-C5-C7-C8 124°; N9-C10-B11-O12 -156°; hydrogen bond N3-H···O6 2.17 Å | 0.219
3: C1-C2-N3-H25 176°; C1-C2-C4-C5 -173°; C2-C4-C5-O6 -19°; C4-C5-C7-C8 -79°; N9-C10-B11-O12 141°; hydrogen bond N3-H···O6 2.19 Å | 0.277
4: C1-C2-N3-H25 -31°; C1-C2-C4-C5 178°; C2-C4-C5-O6 -42°; C4-C5-C7-C8 165°; N9-C10-B11-O12 -30°; hydrogen bond N3-H···O6 2.02 Å | 0.292
5: C1-C2-N3-H25 172°; C1-C2-C4-C5 179°; C2-C4-C5-O6 3°; C4-C5-C7-C8 74°; N9-C10-B11-O12 84°; hydrogen bond N3-H···O6 2.24 Å | 0.354

### C[C@](N)(CC(=O)[C@@H]1CN[C@H](B(O)O)C1)c1nnc(C#N)s1

1: C1-C2-N3-H25 50°; C1-C2-C4-C5 -178°; C2-C4-C5-O6 -4°; C4-C5-C7-C8 -119°; N9-C10-B11-O12 5°; hydrogen bond N3-H···O6 2.23 Å; hydrogen bond O12-H···N9 2.13 Å | 0.000
2: C1-C2-N3-H25 -164°; C1-C2-C4-C5 -172°; C2-C4-C5-O6 -37°; C4-C5-C7-C8 172°; N9-C10-B11-O12 -21°; hydrogen bond N3-H···O6 2.15 Å; hydrogen bond O12-H···N9 2.23 Å | 0.063
3: C1-C2-N3-H25 -166°; C1-C2-C4-C5 -58°; C2-C4-C5-O6 67°; C4-C5-C7-C8 -100°; N9-C10-B11-O12 -177°; hydrogen bond O13-H···N9 2.11 Å | 0.228
4: C1-C2-N3-H25 165°; C1-C2-C4-C5 63°; C2-C4-C5-O6 -79°; C4-C5-C7-C8 -173°; N9-C10-B11-O12 -43° | 0.270
5: C1-C2-N3-H25 57°; C1-C2-C4-C5 178°; C2-C4-C5-O6 11°; C4-C5-C7-C8 -162°; N9-C10-B11-O12 -31°; hydrogen bond N3-H···O6 2.30 Å | 0.275

### C[C@](N)(CCCC1(S(N)(=O)=O)CCC1)c1ccccn1

1: C1-C2-N3-H24 161°; C1-C2-C4-C5 174°; C2-C4-C5-C6 -169°; C4-C5-C6-C7 60°; C5-C6-C7-S8 53°; hydrogen bond N9-H···N3 2.12 Å | 0.000
2: C1-C2-N3-H24 38°; C1-C2-C4-C5 179°; C2-C4-C5-C6 -175°; C4-C5-C6-C7 58°; C5-C6-C7-S8 51° | 0.041
3: C1-C2-N3-H24 40°; C1-C2-C4-C5 179°; C2-C4-C5-C6 93°; C4-C5-C6-C7 -172°; C5-C6-C7-S8 179°; hydrogen bond N3-H···N20 2.20 Å | 0.050
4: C1-C2-N3-H24 -173°; C1-C2-C4-C5 -178°; C2-C4-C5-C6 177°; C4-C5-C6-C7 -95°; C5-C6-C7-S8 167° | 0.057
5: C1-C2-N3-H24 -62°; C1-C2-C4-C5 -176°; C2-C4-C5-C6 91°; C4-C5-C6-C7 170°; C5-C6-C7-S8 63° | 0.060

### C[C@](N)(CNO)n1nnc(OC(F)(F)F)n1

1: C1-C2-N3-H20 -174°; C1-C2-C4-N5 -167°; C2-C4-N5-O6 -53°; C4-N5-O6-H25 -124°; C1-C2-N7-N8 93°; hydrogen bond N3-H···O6 2.10 Å; hydrogen bond N5-H···N8 2.30 Å | 0.000
2: C1-C2-N3-H20 52°; C1-C2-C4-N5 -58°; C2-C4-N5-O6 -89°; C4-N5-O6-H25 123°; C1-C2-N7-N8 -155° | 0.012
3: C1-C2-N3-H20 48°; C1-C2-C4-N5 158°; C2-C4-N5-O6 52°; C4-N5-O6-H25 126°; C1-C2-N7-N8 -112° | 0.015
4: C1-C2-N3-H20 166°; C1-C2-C4-N5 65°; C2-C4-N5-O6 -74°; C4-N5-O6-H25 -125°; C1-C2-N7-N8 20° | 0.032
5: C1-C2-N3-H20 167°; C1-C2-C4-N5 65°; C2-C4-N5-O6 -74°; C4-N5-O6-H25 -124°; C1-C2-N7-N8 -127° | 0.035

### C[C@](N)(C[Si](C)(C)C)c1nn[nH]n1

1: C1-C2-N3-H17 62°; C1-C2-C4-Si5 -58°; C2-C4-Si5-C6 79°; C1-C2-C9-N10 176° | 0.000
2: C1-C2-N3-H17 59°; C1-C2-C4-Si5 -72°; C2-C4-Si5-C6 51°; C1-C2-C9-N10 19° | 0.020
3: C1-C2-N3-H17 60°; C1-C2-C4-Si5 77°; C2-C4-Si5-C6 78°; C1-C2-C9-N10 55° | 0.031
4: C1-C2-N3-H17 -71°; C1-C2-C4-Si5 -171°; C2-C4-Si5-C6 -167°; C1-C2-C9-N10 -143° | 0.059
5: C1-C2-N3-H17 171°; C1-C2-C4-Si5 53°; C2-C4-Si5-C6 164°; C1-C2-C9-N10 -164° | 0.096

### C[C@](N)(NS(=O)(=O)[C@H]1CCN[C@H]1[Si](C)(C)C)Oc1ccccn1

1: C1-C2-N3-H27 -179°; C1-C2-N4-S5 174°; C2-N4-S5-O6 1°; N4-S5-C8-C9 -64°; N11-C12-Si13-C14 47°; hydrogen bond N3-H···O6 2.10 Å; hydrogen bond N3-H···N23 2.22 Å; hydrogen bond N4-H···N11 2.01 Å | 0.000
2: C1-C2-N3-H27 -44°; C1-C2-N4-S5 -170°; C2-N4-S5-O6 -167°; N4-S5-C8-C9 61°; N11-C12-Si13-C14 -63°; hydrogen bond N3-H···O7 2.11 Å | 0.060
3: C1-C2-N3-H27 63°; C1-C2-N4-S5 -53°; C2-N4-S5-O6 -17°; N4-S5-C8-C9 58°; N11-C12-Si13-C14 -180°; hydrogen bond N3-H···N23 2.21 Å | 0.072
4: C1-C2-N3-H27 -68°; C1-C2-N4-S5 59°; C2-N4-S5-O6 147°; N4-S5-C8-C9 178°; N11-C12-Si13-C14 -59°; hydrogen bond N3-H···O7 2.25 Å; hydrogen bond N3-H···N23 2.22 Å | 0.083
5: C1-C2-N3-H27 57°; C1-C2-N4-S5 173°; C2-N4-S5-O6 1°; N4-S5-C8-C9 70°; N11-C12-Si13-C14 -53°; hydrogen bond N3-H···N23 2.24 Å; hydrogen bond N3-H···O6 2.12 Å | 0.122